Vibrations of N#C[C@@H](CC=O)Cc1ccccc1, C11H11NO (calculated, gas phase, harmonic)

Harmonic vibrations (cm^-1): 27, 55, 85, 97, 139, 161, 173, 246, 267, 349, 369, 414, 488, 510, 552, 624, 630, 669, 714, 733, 772, 809, 866, 874, 902, 936, 961, 994, 1010, 1010, 1019, 1050, 1068, 1107, 1123, 1174, 1204, 1207, 1229, 1241, 1296, 1316, 1335, 1367, 1381, 1404, 1419, 1454, 1487, 1500, 1535, 1632, 1655, 1779, 2290, 2944, 3038, 3064, 3070, 3083, 3130, 3169, 3182, 3190, 3198, 3209
Zero-point energy: 121.5 kcal/mol
Entropy at 298.15 K (vibrations below 60 cm^-1 counted as 60): 455.3 J/(mol K)
Rotational constants (GHz): 1.077, 0.667, 0.470